A relaxed molecule: calculated positions (bohr); atoms in the order of the SMILES, hydrogens last

## COC[C@@H](CN)C[C@@H]1CO1

{"atoms": ["C", "O", "C", "C", "C", "N", "C", "C", "C", "O", "H", "H", "H", "H", "H", "H", "H", "H", "H", "H", "H", "H", "H", "H", "H"],
 "positions": [[-6.548, -2.177, -0.383], [-4.532, -0.465, -0.652], [-2.716, -0.79, 1.281], [-0.539, 1.017, 0.838], [1.342, 0.88, 3.027], [2.653, -1.556, 3.082], [0.694, 0.48, -1.719], [2.897, 2.166, -2.285], [4.99, 1.323, -3.874], [5.28, 1.448, -1.185], [-7.504, -1.929, 1.434], [-5.888, -4.134, -0.512], [-7.88, -1.809, -1.901], [-3.587, -0.416, 3.126], [-2.02, -2.739, 1.295], [-1.316, 2.935, 0.801], [0.3, 1.09, 4.795], [2.644, 2.48, 2.897], [4.105, -1.496, 1.836], [3.429, -1.833, 4.804], [-0.724, 0.702, -3.199], [1.337, -1.481, -1.772], [2.552, 4.187, -2.179], [4.939, -0.573, -4.641], [6.099, 2.688, -4.916]]}

Bonds of each atom but hydrogen, with their lengths:
C1: O2 2.658, H11 2.068, H12 2.069, H13 2.053
O2: C1 2.658, C3 2.672
C3: O2 2.672, C4 2.864, H14 2.074, H15 2.070
C4: C3 2.864, C5 2.889, C7 2.889, H16 2.070
C5: C4 2.889, N6 2.767, H17 2.063, H18 2.067
N6: C5 2.767, H19 1.914, H20 1.909
C7: C4 2.889, C8 2.831, H21 2.062, H22 2.064
C8: C7 2.831, C9 2.760, O10 2.721, H23 2.053
C9: C8 2.760, O10 2.707, H24 2.046, H25 2.044
O10: C8 2.721, C9 2.707

Angles: C1–O2–C3 111°, O2–C3–C4 109°, C3–C4–C5 110°, C3–C4–C7 110°, C5–C4–C7 113°, C4–C5–N6 111°, C4–C7–C8 113°, C7–C8–C9 122°, C7–C8–O10 116°, C9–C8–O10 59°, C8–C9–O10 60°, C8–O10–C9 61°

C4 [C@@H]: H16, C5, C7 clockwise seen from C3